# Reaction enthalpies from bond strengths (computed, gas phase, 298.15 K, bond dissociation enthalpies in kcal/mol, ±0.5 kcal/mol)

O=c1ccoc(Br)c1 + hydrogen bromide (Br) -> bromine (BrBr) + O=c1ccocc1: ΔH 7.8 kcal/mol
  broken: Br-C in O=c1ccoc(Br)c1 79.5, Br-H in hydrogen bromide (Br) 87.2
  formed: Br-Br in bromine (BrBr) 46.0, C-H in O=c1ccocc1 112.9

O=[N+]([O-])OCCC(F)F + chloromethane (CCl) -> methane (C) + O=[N+]([O-])OCC(Cl)C(F)F: ΔH -0.7 kcal/mol
  broken: H-C in O=[N+]([O-])OCCC(F)F 103.1, C-Cl in chloromethane (CCl) 83.6
  formed: H-C in methane (C) 104.7, C-Cl in O=[N+]([O-])OCC(Cl)C(F)F 82.7

Cc1csc(C2CC2)n1 + hydrogen peroxide (OO) -> methanol (CO) + Oc1csc(C2CC2)n1: ΔH -50.3 kcal/mol
  broken: C-C in Cc1csc(C2CC2)n1 106.6, O-O in hydrogen peroxide (OO) 50.1
  formed: C-O in methanol (CO) 91.8, C-O in Oc1csc(C2CC2)n1 115.2

ClC1=CCC1 + chloromethane (CCl) -> methane (C) + ClC1=CCC1Cl: ΔH -5.2 kcal/mol
  broken: H-C in ClC1=CCC1 92.3, C-Cl in chloromethane (CCl) 83.6
  formed: H-C in methane (C) 104.7, C-Cl in ClC1=CCC1Cl 76.4